**Reaction enthalpies from bond strengths, calculated (gas phase, 298.15 K, bond dissociation enthalpies in kJ/mol, machine-learned potential, ±1.8 kJ/mol)**

O=C(S)C1CC1 + ammonia, N -> aminocyclopropane, NC1CC1 + O=CS; broken C-C in O=C(S)C1CC1 390, N-H in ammonia, N 449; formed C-N in aminocyclopropane, NC1CC1 400, C-H in O=CS 362; ΔH 839 - 762 = 77 kJ/mol